Computed geometry and vibrations of NC(=O)c1cncc(-c2ccccc2)c1, C12H10N2O (isolated molecules, Å, at the energy minimum)

25
NC(=O)c1cncc(-c2ccccc2)c1
C 1.5951 0.4930 2.0205
H 2.4977 0.0900 1.5814
N -1.5669 -2.1293 -3.8834
H 0.4180 1.6569 4.9778
H -2.3309 -2.6849 -4.2236
C 0.4421 0.2008 -0.1762
O -2.8576 -1.4682 -2.1505
H -1.6252 1.1980 1.2442
C -0.7342 1.4712 3.1749
C 0.5635 -0.4817 -2.8216
C 0.4234 1.3624 3.9383
C 0.4379 0.6004 1.2454
H 0.6422 -0.7053 -3.8782
C -1.7700 -1.4954 -2.6942
C -0.5839 -0.8028 -2.1014
H 2.3986 0.9952 -0.5947
H -0.6423 -2.3760 -4.1796
C -0.6421 -0.4451 -0.7593
H -1.5293 -0.6916 -0.1921
C 1.5421 0.4696 -0.9989
C -0.7272 1.0931 1.8383
N 1.6142 0.1461 -2.2890
H 2.4885 0.7751 3.9466
H -1.6413 1.8570 3.6178
C 1.5876 0.8716 3.3575

Harmonic vibrations (cm^-1): 45, 50, 80, 101, 161, 193, 273, 284, 337, 356, 401, 410, 417, 474, 531, 538, 584, 618, 630, 636, 708, 711, 723, 765, 782, 860, 867, 921, 937, 972, 984, 991, 1008, 1017, 1042, 1045, 1073, 1099, 1103, 1142, 1174, 1201, 1205, 1260, 1302, 1317, 1352, 1357, 1388, 1454, 1470, 1496, 1538, 1610, 1629, 1631, 1645, 1655, 1759, 3168, 3171, 3179, 3182, 3192, 3200, 3201, 3210, 3604, 3737
Zero-point energy: 515 kJ/mol
Entropy at 298.15 K (vibrations below 60 cm^-1 counted as 60): 459.9 J/(mol K)
Rotational constants (GHz): 1.438, 0.321, 0.271